A relaxed molecule: computed positions (Å); atoms in the order of the SMILES, hydrogens last

Positions:
C1 -0.878 -0.689 -3.565
C2 0.255 -0.995 -2.925
C3 0.481 -0.816 -1.512
C4 1.556 -1.065 -0.715
C5 1.189 -0.694 0.620
C6 -0.082 -0.244 0.505
O7 -0.998 0.222 1.390
P8 -0.529 1.130 2.609
O9 0.523 0.584 3.450
O10 -1.911 1.402 3.301
O11 -0.209 2.497 1.903
O12 -0.542 -0.299 -0.755
H13 -0.971 -0.852 -4.627
H14 -1.725 -0.273 -3.038
H15 1.095 -1.410 -3.466
H16 2.496 -1.475 -1.041
H17 1.761 -0.752 1.528
H18 -2.064 0.806 4.039
H19 0.554 2.926 2.299

Bonds of each atom but hydrogen, with their lengths:
C1: C2 1.337, H13 1.078, H14 1.081
C2: C1 1.337, C3 1.442, H15 1.082
C3: C2 1.442, C4 1.361, O12 1.374
C4: C3 1.361, C5 1.433, H16 1.076
C5: C4 1.433, C6 1.353, H17 1.075
C6: C5 1.353, O7 1.356, O12 1.342
O7: C6 1.356, P8 1.591
P8: O7 1.591, O9 1.453, O10 1.569, O11 1.571
O9: P8 1.453
O10: P8 1.569, H18 0.961
O11: P8 1.571, H19 0.961
O12: C3 1.374, C6 1.342

Double bonds: C1=C2, P8=O9
Aromatic bonds: C3:C4, C3:O12, C4:C5, C5:C6, C6:O12

SMILES: C=Cc1ccc(OP(=O)(O)O)o1